# Tautomers, computed (isolated molecules, 298.15 K, machine-learned potential, ±0.013 eV)

tautomer A: tautomer B, ΔH (A to B) (eV), ΔG (A to B) (eV)
O=C=CO: glyoxal (O=CC=O), -0.660, -0.639
O=C=CO: OC#CO, 1.326, 1.331
O=C=COC(F)(F)F: OC#COC(F)(F)F, 1.511, 1.480
NC(=O)C=CBr: N=C(O)C=CBr, 0.469, 0.513
CC(=O)OC=CC#N: C=C(O)OC=CC#N, 1.134, 1.148
C#CC=CC(C)=O: C#CC=CC(=C)O, 0.387, 0.412